**Calculated geometry of C1C[C@H]2CN[C@H]3CNC[C@@H]3[C@@H]2N1, C9H17N3 (isolated molecules, Å, at the energy minimum)**

29
C1C[C@H]2CN[C@H]3CNC[C@@H]3[C@@H]2N1 C9H17N3
H 1.0843 0.7135 3.1798
H -2.5579 -1.3700 0.8146
C 0.6398 1.4245 2.4800
H 1.3364 2.1161 -0.4155
N 0.5959 -0.0176 -2.0168
H -1.4711 0.2923 -0.6843
N 1.6934 2.1199 1.7067
C -0.3017 -0.8418 -2.8641
C -0.1500 0.6705 1.4251
H 1.4627 3.0965 1.6143
H 0.2408 -1.6385 -3.3791
H -1.0721 -2.3109 0.8361
H -2.3693 -1.3073 -2.2482
H -0.7676 -0.2132 -3.6216
H -1.1821 -2.5191 -1.7691
C 1.7826 1.4930 0.3621
H 0.0487 2.1408 3.0502
C -1.0577 -0.7145 -0.5925
H -1.7187 -0.1417 2.4321
H 1.5827 -0.4787 1.1345
C -1.3504 -1.4482 -1.8929
H -0.7361 1.4192 0.8700
C 0.4548 -0.5760 -0.6758
H 1.5493 -0.0709 -2.3485
C -1.4713 -1.2961 0.7450
N -0.9485 -0.4625 1.8644
C 0.9879 0.2072 0.5245
H 2.8241 1.3091 0.0975
H 0.8711 -1.5954 -0.6284

Rotational constants (GHz): 1.707, 0.768, 0.565